Calculated acidities (isolated molecules, 298.15 K, ±2 kJ/mol)

COC(=O)CC(=O)N(C)C:

ion formed              atom  deprotonation enthalpy (kJ/mol)
COC(=O)[CH-]C(=O)N(C)C  C     1480.6

CC(=O)Nc1cccc(C(=O)NCC(C)(C)C)c1:

ion formed                             atom  deprotonation enthalpy (kJ/mol)
CC(=O)[N-]c1cccc(C(=O)NCC(C)(C)C)c1    N     1428.5
CC(=O)Nc1cccc(C(=O)[N-]CC(C)(C)C)c1    N     1458.0
[CH2-]C(=O)Nc1cccc(C(=O)NCC(C)(C)C)c1  C     1508.7